## Calculated isomers of C17H28N2O3 (isolated molecules, 298.15 K, ±1.3 kJ/mol)

isomer: relative enthalpy (kJ/mol)
- C[C@H]([C@H]1CC[C@@H](C(N)=O)CNC1)[C@]1(C=O)C[C@@H]2OCCC[C@@H]21: 0
- C[C@H]([C@H]1CC[C@@H](C(N)=O)CNC1)[C@@]1(C=O)C[C@@H]2OCCC[C@@H]21: 4
- C[C@H]([C@@H]1CC[C@H](C(N)=O)CNC1)[C@]1(C=O)C[C@H]2OCCC[C@H]21: 8
- C[C@H]([C@H]1CC[C@H](C(N)=O)CNC1)[C@@]1(C=O)C[C@@H]2OCCC[C@H]21: 27